# Conformers of N=C(F)CCCO, computed (gas phase, atoms numbered as in the SMILES, hydrogens last, ±0.4 kJ/mol)

conformer: shape | energy above the lowest (kJ/mol)
- 1: N1-C2-C4-C5 -93°; C2-C4-C5-C6 52°; C4-C5-C6-O7 49°; C5-C6-O7-H15 -79°; hydrogen bond O7-H···N1 2.27 Å | 0.00
- 2: N1-C2-C4-C5 -4°; C2-C4-C5-C6 -73°; C4-C5-C6-O7 -61°; C5-C6-O7-H15 176° | 1.87
- 3: N1-C2-C4-C5 -115°; C2-C4-C5-C6 -179°; C4-C5-C6-O7 61°; C5-C6-O7-H15 -179° | 6.46
- 4: N1-C2-C4-C5 -114°; C2-C4-C5-C6 -176°; C4-C5-C6-O7 61°; C5-C6-O7-H15 67° | 7.18
- 5: N1-C2-C4-C5 119°; C2-C4-C5-C6 -63°; C4-C5-C6-O7 -178°; C5-C6-O7-H15 -179° | 8.81